Reaction thermochemistry (calculated, isolated molecules, 298.15 K, ±2 kJ/mol):

reaction: type; reaction enthalpy (kJ/mol); Gibbs energy of reaction (kJ/mol)
- C=CCCC=CCN + Br ⇌ C=CCCCC(Br)CN: reverse of the loss of hydrogen bromide; -79; -31